## Bond dissociation enthalpy by substituent, computed (isolated molecules, 298.15 K, machine-learned potential, ±3 kJ/mol)

| substituent | molecule | product | bond dissociation enthalpy (kJ/mol) |
| --- | --- | --- | --- |
| vinyl | C=CC(Cc1ccc(C#N)cc1)N=O | C=C[C](Cc1ccc(C#N)cc1)N=O + [H] | 268 |
| isopropenyl | C=C(C)C(Cc1ccc(C#N)cc1)N=O | C=C(C)[C](Cc1ccc(C#N)cc1)N=O + [H] | 279 |
| 2-oxopropyl | CC(=O)CC(Cc1ccc(C#N)cc1)N=O | CC(=O)C[C](Cc1ccc(C#N)cc1)N=O + [H] | 288 |
| bromo | N#Cc1ccc(CC(Br)N=O)cc1 | N#Cc1ccc(C[C](Br)N=O)cc1 + [H] | 291 |
| nitro | N#Cc1ccc(CC(N=O)[N+](=O)[O-])cc1 | N#Cc1ccc(C[C](N=O)[N+](=O)[O-])cc1 + [H] | 296 |